**Calculated torsional energies of CP(C)[C@@H]1C(=O)OC[C@@H]1c1ccncc1 (isolated molecules, the rest relaxed at each angle, atoms numbered as in the SMILES, hydrogens last, ±0.1 kcal/mol)**

| C1-P2-C4-C5 angle (degrees) | torsional energy (kcal/mol) |
| --- | --- |
| 0 | 3.7 |
| 30 | 0.0 |
| 60 | 2.4 |
| 90 | 8.0 |
| 120 | 8.2 |
| 150 | 5.1 |
| 180 | 4.1 |
| 210 | 6.9 |
| 240 | 5.5 |
| 270 | 1.5 |
| 300 | 1.6 |
| 330 | 4.7 |